Geometry of CC(=O)N(C)c1ccc(NN)cc1, C9H13N3O, calculated (gas phase, Å, at the energy minimum):

26
CC(=O)N(C)c1ccc(NN)cc1
C 2.3152 -0.1815 -1.9821
C 2.8967 -0.2523 -0.5897
O 4.0982 -0.3427 -0.4003
N 2.0000 -0.2156 0.4456
C 2.4863 -0.2493 1.8150
C 0.6060 0.0005 0.2524
C -0.2832 -1.0639 0.3066
C -1.6506 -0.8627 0.1442
C -2.1481 0.4223 -0.0757
N -3.5035 0.6650 -0.2972
N -4.4679 -0.2520 0.1622
C -1.2504 1.4969 -0.1233
C 0.1068 1.2865 0.0445
H 3.1027 -0.4398 -2.6813
H 1.9660 0.8285 -2.1938
H 1.4666 -0.8516 -2.1024
H 2.3997 0.7327 2.2828
H 3.5291 -0.5474 1.7967
H 1.9018 -0.9637 2.3927
H 0.0999 -2.0624 0.4699
H -2.3198 -1.7098 0.1745
H -3.7849 1.6049 -0.0749
H -4.1686 -0.6743 1.0360
H -4.5648 -0.9875 -0.5238
H -1.6270 2.4975 -0.2929
H 0.7940 2.1216 0.0145

Rotational constants (GHz): 2.153, 0.380, 0.369